Calculated electron affinities of radicals (isolated molecules, 298.15 K, from a machine-learned potential, ±0.02 eV):

| radical | anion | electron affinity (eV) |
| --- | --- | --- |
| C#CC1C[C](C(N)=O)CO1 | C#CC1C[C-](C(N)=O)CO1 | 1.712 |
| C#CC1C[C](C#N)CO1 | C#CC1C[C-](C#N)CO1 | 1.759 |
| C#CC1C[C](C(=O)O)CO1 | C#CC1C[C-](C(=O)O)CO1 | 1.861 |
| [C]#CC1CC(C(C)C)CO1 | [C-]#CC1CC(C(C)C)CO1 | 3.117 |
| C#CC1CC(C([NH])=O)CO1 | C#CC1CC(C([NH-])=O)CO1 | 3.166 |
| [C]#CC1CC(Br)CO1 | [C-]#CC1CC(Br)CO1 | 3.408 |
| [C]#CC1CC(C(=O)O)CO1 | [C-]#CC1CC(C(=O)O)CO1 | 3.514 |
| [C]#CC1CC(C#N)CO1 | [C-]#CC1CC(C#N)CO1 | 3.587 |
| [C]#CC1CC(C(N)=O)CO1 | [C-]#CC1CC(C(N)=O)CO1 | 3.605 |
| C#CC1CC(C([O])=O)CO1 | C#CC1CC(C(=O)[O-])CO1 | 3.722 |